# Isomers, computed (isolated molecules, 298.15 K)

## C10H12O2S (±2 kJ/mol)

{"isomer": "OCCOC(=S)Cc1ccccc1", "enthalpy_above_the_lowest_of_these_kj_per_mol": 0}
{"isomer": "COc1ccc(/C=C/[C@@H](O)S)cc1", "enthalpy_above_the_lowest_of_these_kj_per_mol": 47}
{"isomer": "CS(=O)(=O)c1cccc(C2CC2)c1", "enthalpy_above_the_lowest_of_these_kj_per_mol": 54}
{"isomer": "C=C[C@@H](O)OC/C=C/c1cccs1", "enthalpy_above_the_lowest_of_these_kj_per_mol": 110}
{"isomer": "COc1ccc([C@@H]2O[C@H]2SC)cc1", "enthalpy_above_the_lowest_of_these_kj_per_mol": 110}
{"isomer": "C#CCC[C@@](O)(OC)c1cccs1", "enthalpy_above_the_lowest_of_these_kj_per_mol": 162}

## C13H12O (±1 kJ/mol)

{"isomer": "C#C/C(=C/Oc1ccccc1)C1CC1", "enthalpy_above_the_lowest_of_these_kj_per_mol": 0}
{"isomer": "C#C/C(=C\\Oc1ccccc1)C1CC1", "enthalpy_above_the_lowest_of_these_kj_per_mol": 9}